Reaction thermochemistry, calculated (gas phase, 298.15 K, ±2 kJ/mol)

| reaction | type | ΔH (kJ/mol) | ΔG (kJ/mol) | log10 K |
| --- | --- | --- | --- | --- |
| C#CC1COC1=O + chlorine (ClCl) -> C#CC1(Cl)COC1=O + hydrogen chloride (Cl) | chlorination of a saturated carbon | -99 | -97 | 17.0 |
| C#CC1COC1=O + hydrogen ([H][H]) -> C=CC1COC1=O | hydrogenation of the C#C bond to C=C | -178 | -142 | 24.8 |
| C#CC1COC1=O + methane (C) -> acetylene (C#C) + CC1COC1=O | exchange of groups with methane | 14 | 14 | -2.5 |
| C#CC1COC1=O + chlorine (ClCl) -> C#CC1C(=O)OC1Cl + hydrogen chloride (Cl) | chlorination of a saturated carbon | -122 | -120 | 21.1 |
| C#CCC1COC1=O + hydrogen ([H][H]) -> C=CCC1COC1=O | hydrogenation of the C#C bond to C=C | -171 | -133 | 23.4 |
| C#CCC1COC1=O + methane (C) -> acetylene (C#C) + CCC1COC1=O | exchange of groups with methane | 25 | 26 | -4.6 |
| C#CCC1COC1=O + methane (C) -> propyne (C#CC) + CC1COC1=O | exchange of groups with methane | 5 | 1 | -0.1 |
| C#CCC1COC1=O + chlorine (ClCl) -> C#CCC1(Cl)COC1=O + hydrogen chloride (Cl) | chlorination of a saturated carbon | -113 | -109 | 19.1 |
| C=CC1COC1=O + bromine (BrBr) -> O=C1OCC1C(Br)CBr | addition of bromine to the C=C bond | -121 | -72 | 12.7 |
| C=CC1COC1=O + chlorine (ClCl) -> C=CC1C(=O)OC1Cl + hydrogen chloride (Cl) | chlorination of a saturated carbon | -125 | -123 | 21.5 |
| C=CC1COC1=O + water (O) -> CC(O)C1COC1=O | addition of water to the C=C bond | -59 | -10 | 1.8 |
| C=CC1COC1=O + hydrogen chloride (Cl) -> O=C1OCC1CCCl | addition of hydrogen chloride to the C=C bond | -65 | -20 | 3.5 |
| C=CCC1COC1=O + 1,3-butadiene (C=CC=C) -> O=C1OCC1CC1CC=CCC1 | Diels-Alder reaction with 1,3-butadiene | -165 | -103 | 18.0 |
| C=CCC1COC1=O + hydrogen ([H][H]) -> CCCC1COC1=O | hydrogenation of the C=C bond | -126 | -91 | 15.9 |
| C=CCC1COC1=O + hydrogen bromide (Br) -> O=C1OCC1CCCBr | addition of hydrogen bromide to the C=C bond | -73 | -26 | 4.5 |
| C=CCC1COC1=O + hydrogen chloride (Cl) -> CC(Cl)CC1COC1=O | addition of hydrogen chloride to the C=C bond | -76 | -30 | 5.2 |
| CC(=O)OC1COC1=O + water (O) -> acetic acid (CC(=O)O) + O=C1OCC1O | hydrolysis of the C(=O)-O bond | 9 | 3 | -0.6 |
| CC(=O)OC1COC1=O + chlorine (ClCl) -> O=C(CCl)OC1COC1=O + hydrogen chloride (Cl) | chlorination of a saturated carbon | -92 | -89 | 15.5 |
| CC(=O)OC1COC1=O + methane (C) -> ethane (CC) + O=COC1COC1=O | exchange of groups with methane | 45 | 45 | -7.8 |
| CC(=O)OC1COC1=O + chlorine (ClCl) -> CC(=O)OC1C(=O)OC1Cl + hydrogen chloride (Cl) | chlorination of a saturated carbon | -122 | -119 | 20.8 |
| CC1COC1=O + chlorine (ClCl) -> CC1(Cl)COC1=O + hydrogen chloride (Cl) | chlorination of a saturated carbon | -115 | -113 | 19.8 |
| CC1COC1=O + chlorine (ClCl) -> O=C1OCC1CCl + hydrogen chloride (Cl) | chlorination of a saturated carbon | -113 | -111 | 19.5 |
| CCC1COC1=O + methane (C) -> ethane (CC) + CC1COC1=O | exchange of groups with methane | 12 | 8 | -1.5 |
| CCC1COC1=O + chlorine (ClCl) -> CCC1C(=O)OC1Cl + hydrogen chloride (Cl) | chlorination of a saturated carbon | -126 | -125 | 21.9 |
| CCC1COC1=O + chlorine (ClCl) -> CC(Cl)C1COC1=O + hydrogen chloride (Cl) | chlorination of a saturated carbon | -130 | -127 | 22.3 |
| COC(=O)C1COC1=O + chlorine (ClCl) -> COC(=O)C1C(=O)OC1Cl + hydrogen chloride (Cl) | chlorination of a saturated carbon | -122 | -120 | 20.9 |
| COC(=O)C1COC1=O + water (O) -> methanol (CO) + O=C(O)C1COC1=O | hydrolysis of the C(=O)-O bond | 24 | 19 | -3.3 |
| COC(=O)C1COC1=O + chlorine (ClCl) -> COC(=O)C1(Cl)COC1=O + hydrogen chloride (Cl) | chlorination of a saturated carbon | -95 | -93 | 16.2 |
| COC(=O)C1COC1=O + methane (C) -> CC1COC1=O + methyl formate (COC=O) | exchange of groups with methane | 25 | 17 | -3.0 |
| CS(=O)C1COC1=O + chlorine (ClCl) -> CS(=O)C1C(=O)OC1Cl + hydrogen chloride (Cl) | chlorination of a saturated carbon | -121 | -119 | 20.9 |
| CS(=O)C1COC1=O + chlorine (ClCl) -> O=C1OCC1S(=O)CCl + hydrogen chloride (Cl) | chlorination of a saturated carbon | -104 | -101 | 17.8 |
| CSC1COC1=O + chlorine (ClCl) -> CSC1(Cl)COC1=O + hydrogen chloride (Cl) | chlorination of a saturated carbon | -113 | -110 | 19.4 |
| CSC1COC1=O + chlorine (ClCl) -> O=C1OCC1SCCl + hydrogen chloride (Cl) | chlorination of a saturated carbon | -110 | -108 | 19.0 |
| CSC1COC1=O + hydrogen peroxide (OO) -> CS(=O)C1COC1=O + water (O) | oxidation of the sulfur atom with hydrogen peroxide | -213 | -206 | 36.1 |
| N#CCC1COC1=O + chlorine (ClCl) -> N#CCC1C(=O)OC1Cl + hydrogen chloride (Cl) | chlorination of a saturated carbon | -121 | -118 | 20.8 |
| N#CCC1COC1=O + water (O) -> NC(=O)CC1COC1=O | addition of water to the C≡N bond | -85 | -39 | 6.8 |
| N#CCC1COC1=O + chlorine (ClCl) -> N#CC(Cl)C1COC1=O + hydrogen chloride (Cl) | chlorination of a saturated carbon | -95 | -91 | 16.0 |
| N#CCC1COC1=O + methane (C) -> acetonitrile (CC#N) + CC1COC1=O | exchange of groups with methane | -3 | -7 | 1.3 |
| NC(=O)C1COC1=O + chlorine (ClCl) -> NC(=O)C1C(=O)OC1Cl + hydrogen chloride (Cl) | chlorination of a saturated carbon | -120 | -118 | 20.8 |
| NC(=O)C1COC1=O + chlorine (ClCl) -> NC(=O)C1(Cl)COC1=O + hydrogen chloride (Cl) | chlorination of a saturated carbon | -99 | -97 | 17.0 |
| NC(=O)C1COC1=O + water (O) -> ammonia (N) + O=C(O)C1COC1=O | hydrolysis of the C(=O)-N bond | 19 | 19 | -3.2 |
| NC(=O)C1COC1=O + methane (C) -> CC1COC1=O + formamide (NC=O) | exchange of groups with methane | 35 | 24 | -4.3 |